# Enthalpies of homolysis, computed (isolated molecules, 298.15 K, ±1.9 kJ/mol)

## OCC=CCCO

| bond | radicals formed | enthalpy of homolysis (kJ/mol) |
| --- | --- | --- |
| C-O | [OH] + [CH2]C=CCCO | 332 |
| C-C | [CH2]O + [CH]=CCCO | 409 |
| C-C | [CH]=CCO + [CH2]CO | 427 |
| C-C | [CH2]C=CCO + [CH2]O | 305 |
| C-O | [CH2]CC=CCO + [OH] | 398 |
| O-H | [O]CC=CCCO + [H] | 442 |
| C-H | O[CH]C=CCCO + [H] | 337 |
| C-H | OC[C]=CCCO + [H] | 453 |
| C-H | OCC=[C]CCO + [H] | 451 |
| C-H | OC[CH]C=CCO + [H] | 366 |
| C-H | O[CH]CC=CCO + [H] | 394 |
| O-H | [O]CCC=CCO + [H] | 442 |

## COc1scnc1Cl

| bond | radicals formed | enthalpy of homolysis (kJ/mol) |
| --- | --- | --- |
| C-O | [CH3] + [O]c1scnc1Cl | 206 |
| C-O | C[O] + Clc1[c]scn1 | 429 |
| C-Cl | COc1[c]ncs1 + [Cl] | 399 |
| C-H | [CH2]Oc1scnc1Cl + [H] | 410 |
| C-H | COc1s[c]nc1Cl + [H] | 467 |

## C=CC1CCSC1

| bond | radicals formed | enthalpy of homolysis (kJ/mol) |
| --- | --- | --- |
| C-C | [CH]=C + [CH]1CCSC1 | 414 |
| C-H | [CH]=CC1CCSC1 + [H] | 465 |
| C-H | C=[C]C1CCSC1 + [H] | 453 |
| C-H | C=C[C]1CCSC1 + [H] | 350 |
| C-H | C=CC1[CH]CSC1 + [H] | 413 |
| C-H | C=CC1C[CH]SC1 + [H] | 382 |
| C-H | C=CC1[CH]SCC1 + [H] | 381 |

## CCC1C(=O)NC1CO

| bond | radicals formed | enthalpy of homolysis (kJ/mol) |
| --- | --- | --- |
| C-C | [CH3] + [CH2]C1C(=O)NC1CO | 374 |
| C-C | [CH2]C + O=C1[CH]C(CO)N1 | 378 |
| C-C | CCC1[CH]NC1=O + [CH2]O | 365 |
| C-O | [CH2]C1NC(=O)C1CC + [OH] | 394 |
| C-H | [CH2]CC1C(=O)NC1CO + [H] | 425 |
| C-H | C[CH]C1C(=O)NC1CO + [H] | 411 |
| C-H | CC[C]1C(=O)NC1CO + [H] | 404 |
| N-H | CCC1C(=O)[N]C1CO + [H] | 451 |
| C-H | CCC1[C](CO)NC1=O + [H] | 411 |
| C-H | CCC1C(=O)NC1[CH]O + [H] | 392 |
| O-H | CCC1C(=O)NC1C[O] + [H] | 445 |